# Proton affinities of C=C(COC=CF)S(C)=O (calculated, gas phase, 298.15 K, ±2 kJ/mol)

ion formed: atom; proton affinity (kJ/mol)
- C=C(COC=CF)S(C)=[OH+]: O; 916